Computed isomers (isolated molecules, 298.15 K):

C8H14O6 (±1 kJ/mol)

isomer: enthalpy above the lowest of these (kJ/mol)
- COC(=O)O[C@H]1C[C@H](O)C[C@]1(O)OC: 10.2
- COC(=O)O[C@H]1C[C@@H](O)C[C@]1(O)OC: 4.1
- COC(=O)O[C@H]1C[C@@H](O)C[C@@]1(O)OC: 0.0
- COC(=O)O[C@H]1C[C@H](O)C[C@@]1(O)OC: 9.1

C7H10O5 (±0.9 kJ/mol)

- COC(=O)[C@H]1C[C@H](CO)OC1=O: 0.0
- COC(=O)[C@H]1C[C@@H](CO)OC1=O: 2.1

C11H19NO2S (±1 kJ/mol)

- CO[C@H]1CC[C@H](C(=O)[C@H]2C[C@@H]2CN)SC1: 1.5
- CO[C@H]1CC[C@H](C(=O)[C@H]2C[C@H]2CN)SC1: 3.6
- CO[C@H]1CC[C@H](C(=O)[C@@H]2C[C@@H]2CN)SC1: 1.1
- CO[C@H]1CC[C@H](C(=O)[C@@H]2C[C@H]2CN)SC1: 0.0

C14H25FN2O4S (±1.3 kJ/mol)

- CC(C)[C@H](C)O[C@]1(O)CS[C@@H](OC(=O)[C@]2(F)CCN2)C[C@@H]1N: 0.0
- CC(C)[C@H](C)O[C@]1(O)CS[C@H](OC(=O)[C@@]2(F)CCN2)C[C@@H]1N: 22.2
- CC(C)[C@H](C)O[C@]1(O)CS[C@H](OC(=O)[C@]2(F)CCN2)C[C@H]1N: 7.4
- CC(C)[C@H](C)O[C@]1(O)CS[C@@H](OC(=O)[C@@]2(F)CCN2)C[C@@H]1N: 5.7

C8H14O (±1.7 kJ/mol)

- CC(C)CC(=O)C1CC1: 0.0
- CCCC(=O)C1CCC1: 9.0
- CC#CC[C@H](O)C(C)C: 77.4
- CCC(=O)CC1CCC1: 7.7

C10H6ClN7O4 (±4 kJ/mol)

- Nc1cnc(C(=O)c2nc(/C=N\O)ncc2Cl)nc1[N+](=O)[O-]: 168.3
- CO/C(=N/[C@H](C(=O)O)c1nc(Cl)nnc1C#N)c1ncon1: 0.0

C17H17N (±3 kJ/mol)

- Nc1ccc(/C=C/[C@H]2C[C@@H]2c2ccccc2)cc1: 0.0
- C(=C\[C@H]1C[C@H]1c1ccncc1)/Cc1ccccc1: 36.0
- C=C[C@H](C#CC)C[C@H](C=C)c1ccc(C#N)cc1: 182.3

C11H15NS (±1 kJ/mol)

- Nc1ccc([C@H]2CC[C@H](S)C2)cc1: 1.4
- Nc1ccc([C@H]2CC[C@@H](S)C2)cc1: 0.0